# Bond dissociation enthalpies (calculated, gas phase, 298.15 K, ±0.019 eV)

## CC(=O)C=[N+]=[N-]

{"bond": "C-H", "radicals_formed": "CC(=O)[C]=[N+]=[N-] + [H]", "bond_dissociation_enthalpy_ev": 4.527}
{"bond": "C-H", "radicals_formed": "[CH2]C(=O)C=[N+]=[N-] + [H]", "bond_dissociation_enthalpy_ev": 4.163}
{"bond": "C-C", "radicals_formed": "C[C]=O + [CH]=[N+]=[N-]", "bond_dissociation_enthalpy_ev": 3.802}
{"bond": "C-C", "radicals_formed": "[CH3] + [N-]=[N+]=C[C]=O", "bond_dissociation_enthalpy_ev": 3.613}

## OCC(Br)C(F)(F)F

{"bond": "C-F", "radicals_formed": "OCC(Br)[C](F)F + [F]", "bond_dissociation_enthalpy_ev": 5.404}
{"bond": "O-H", "radicals_formed": "[O]CC(Br)C(F)(F)F + [H]", "bond_dissociation_enthalpy_ev": 4.672}
{"bond": "C-H", "radicals_formed": "OC[C](Br)C(F)(F)F + [H]", "bond_dissociation_enthalpy_ev": 4.350}
{"bond": "C-C", "radicals_formed": "OC[CH]Br + F[C](F)F", "bond_dissociation_enthalpy_ev": 4.144}
{"bond": "C-H", "radicals_formed": "O[CH]C(Br)C(F)(F)F + [H]", "bond_dissociation_enthalpy_ev": 4.050}
{"bond": "C-O", "radicals_formed": "[OH] + [CH2]C(Br)C(F)(F)F", "bond_dissociation_enthalpy_ev": 4.032}
{"bond": "C-C", "radicals_formed": "[CH2]O + FC(F)(F)[CH]Br", "bond_dissociation_enthalpy_ev": 3.803}
{"bond": "C-Br", "radicals_formed": "OC[CH]C(F)(F)F + [Br]", "bond_dissociation_enthalpy_ev": 3.022}